Geometry and vibrations (calculated, isolated molecules, Å, at the energy minimum)

NC(=O)c1cccc(/C=C\CO)c1, C10H11NO2:

Vibrational wavenumbers, cm⁻¹: 51, 60, 74, 128, 155, 174, 224, 255, 266, 310, 362, 392, 424, 433, 477, 496, 563, 604, 622, 666, 710, 729, 749, 789, 836, 912, 951, 955, 959, 996, 1009, 1011, 1020, 1074, 1087, 1109, 1156, 1183, 1196, 1232, 1272, 1324, 1360, 1362, 1391, 1416, 1448, 1463, 1520, 1525, 1628, 1633, 1660, 1682, 1752, 3045, 3112, 3147, 3167, 3177, 3198, 3216, 3216, 3600, 3734, 3841
Zero-point energy: 510.1 kJ/mol
Entropy at 298.15 K (vibrations below 60 cm^-1 counted as 60): 460.1 J/(mol K)
Rotational constants (GHz): 1.085, 0.629, 0.410

24
NC(=O)c1cccc(/C=C\CO)c1 C10H11NO2
C -0.072 2.526 -0.824
H -1.996 2.887 -0.765
O -1.027 -3.548 -1.363
H 0.962 -3.513 0.094
H 0.124 3.642 1.075
H -1.728 -0.516 -1.888
H 2.282 -0.149 2.417
C 1.612 -0.581 1.686
C 1.742 -1.917 1.326
C 0.179 2.647 0.651
C 0.511 1.637 1.471
H 0.739 1.877 2.503
H -2.393 -1.932 -2.616
H 0.513 1.710 -1.241
N -1.843 -1.512 -1.889
O -1.431 2.221 -1.163
C -0.246 -0.360 0.178
H -1.052 0.245 -0.208
H 2.513 -2.523 1.780
C -1.021 -2.342 -1.193
C -0.113 -1.695 -0.192
H 0.230 3.448 -1.324
C 0.886 -2.475 0.385
C 0.627 0.220 1.100

C#CCc1cc(S(C)(=O)=O)n[nH]1, C7H8N2O2S:

Vibrational wavenumbers, cm⁻¹: 24, 31, 92, 108, 151, 212, 221, 262, 308, 314, 329, 357, 429, 489, 516, 579, 609, 654, 669, 676, 713, 732, 786, 830, 954, 960, 971, 979, 999, 1039, 1122, 1179, 1211, 1237, 1296, 1317, 1352, 1383, 1411, 1442, 1458, 1465, 1475, 1498, 1597, 2182, 3056, 3063, 3094, 3170, 3181, 3283, 3458, 3640
Zero-point energy: 386.2 kJ/mol
Entropy at 298.15 K (vibrations below 60 cm^-1 counted as 60): 451.8 J/(mol K)
Rotational constants (GHz): 2.608, 0.397, 0.373

20
C#CCc1cc(S(C)(=O)=O)n[nH]1 C7H8N2O2S
N -1.203 -0.197 0.199
H -0.944 -3.357 2.912
H -1.352 0.780 -1.583
H 1.953 0.433 0.965
S -0.263 -1.185 2.517
C 0.547 0.918 -0.678
C 1.248 1.770 -1.695
H -1.786 -2.649 1.500
N -0.747 0.548 -0.813
C -0.329 2.265 -3.787
H -0.952 2.467 -4.623
C 0.982 0.369 0.509
C -0.150 -0.301 1.003
H -0.089 -3.217 1.346
O 1.079 -1.305 3.005
C 0.403 2.054 -2.854
H 2.158 1.268 -2.024
O -1.279 -0.597 3.333
H 1.553 2.710 -1.234
C -0.831 -2.772 2.002

NCc1ccc2cccc(F)c2c1, C11H10FN:

Vibrational wavenumbers, cm⁻¹: 48, 90, 165, 177, 205, 254, 278, 335, 372, 422, 455, 495, 528, 536, 569, 580, 667, 720, 729, 755, 800, 839, 855, 876, 901, 909, 918, 979, 991, 997, 1055, 1072, 1090, 1164, 1176, 1178, 1228, 1230, 1267, 1287, 1307, 1372, 1410, 1418, 1427, 1480, 1508, 1514, 1548, 1627, 1653, 1659, 1689, 3002, 3059, 3178, 3184, 3193, 3202, 3202, 3218, 3502, 3592
Zero-point energy: 485.3 kJ/mol
Entropy at 298.15 K (vibrations below 60 cm^-1 counted as 60): 422.1 J/(mol K)
Rotational constants (GHz): 1.621, 0.541, 0.416

23
NCc1ccc2cccc(F)c2c1 C11H10FN
H 2.930 -1.281 1.584
C -1.453 0.533 -2.365
C -0.626 0.096 -1.302
H 0.582 -2.423 2.885
H -2.309 3.600 -1.170
C 1.015 -0.718 0.848
N 1.494 -2.491 2.451
C 0.004 -1.175 -1.307
H 2.134 -2.822 3.159
C 1.912 -1.176 1.965
C -2.047 1.768 -2.323
C 0.414 0.514 0.881
C -1.051 2.201 -0.197
H 1.258 -2.548 -0.264
H 1.935 -0.402 2.738
C -0.412 0.943 -0.187
H -2.677 2.096 -3.137
F -0.854 3.007 0.862
H -1.608 -0.123 -3.210
H -0.156 -1.830 -2.153
C -1.847 2.625 -1.220
H 0.566 1.175 1.724
C 0.795 -1.571 -0.264